**Enthalpies of homolysis (computed, isolated molecules, 298.15 K, ±2 kJ/mol)**

COC(=O)C(C)CC(F)(F)F:

bond	radicals formed	enthalpy of homolysis (kJ/mol)
C-C	COC(=O)[CH]CC(F)(F)F + [CH3]	352
C-C	C[CH]C(=O)OC + [CH2]C(F)(F)F	355
C-O	[CH3] + CC(CC(F)(F)F)C([O])=O	372
C-H	COC(=O)[C](C)CC(F)(F)F + [H]	383
C-C	CO[C]=O + C[CH]CC(F)(F)F	383
C-H	[CH2]OC(=O)C(C)CC(F)(F)F + [H]	418
C-C	[CH2]C(C)C(=O)OC + F[C](F)F	424
C-O	C[O] + CC([C]=O)CC(F)(F)F	424
C-H	COC(=O)C(C)[CH]C(F)(F)F + [H]	430
C-H	[CH2]C(CC(F)(F)F)C(=O)OC + [H]	430
C-F	COC(=O)C(C)C[C](F)F + [F]	533

COC(=O)C(C)CC(N)=O:

bond	radicals formed	enthalpy of homolysis (kJ/mol)
C-C	C[CH]C(=O)OC + [CH2]C(N)=O	337
C-C	COC(=O)[CH]CC(N)=O + [CH3]	345
C-O	[CH3] + CC(CC(N)=O)C([O])=O	372
C-H	COC(=O)[C](C)CC(N)=O + [H]	373
C-C	[CH2]C(C)C(=O)OC + N[C]=O	374
C-C	CO[C]=O + C[CH]CC(N)=O	391
C-H	COC(=O)C(C)[CH]C(N)=O + [H]	402
C-H	[CH2]OC(=O)C(C)CC(N)=O + [H]	417
C-N	COC(=O)C(C)C[C]=O + [NH2]	418
C-O	C[O] + CC([C]=O)CC(N)=O	424
C-H	[CH2]C(CC(N)=O)C(=O)OC + [H]	428
N-H	COC(=O)C(C)CC([NH])=O + [H]	470